Computed geometry of CC(C)(C)[C@@H](O)C(=O)OCc1ccccc1, C13H18O3 (gas phase, Å, at the energy minimum)

Rotational constants (GHz): 0.906, 0.344, 0.313

34
C13H18O3
C -1.741 0.374 1.285
C -1.296 1.630 0.541
C -1.257 1.357 -0.962
C -2.282 2.766 0.811
C 0.087 2.103 1.058
O 0.025 2.490 2.411
C 1.150 1.029 0.932
O 1.514 0.365 1.874
O 1.623 0.907 -0.308
C 2.526 -0.206 -0.530
C 1.750 -1.455 -0.818
C 1.278 -1.699 -2.107
C 0.517 -2.830 -2.376
C 0.223 -3.727 -1.355
C 0.693 -3.492 -0.067
C 1.453 -2.359 0.201
H -1.072 -0.467 1.092
H -1.774 0.549 2.360
H -2.740 0.087 0.957
H -2.276 1.217 -1.324
H -0.688 0.461 -1.204
H -0.819 2.195 -1.507
H -2.000 3.663 0.257
H -3.281 2.470 0.490
H -2.312 3.012 1.870
H 0.397 2.965 0.463
H 0.447 1.781 2.912
H 3.118 0.101 -1.387
H 3.163 -0.321 0.343
H 1.507 -0.999 -2.900
H 0.157 -3.012 -3.379
H -0.368 -4.608 -1.563
H 0.468 -4.189 0.727
H 1.810 -2.163 1.203